Conformers of Cc1ccc([C@](O)(C#N)CCC(=O)O)cc1, computed (isolated molecules, atoms numbered as in the SMILES, hydrogens last, ±0.1 kcal/mol)

conformer: shape, relative energy (kcal/mol)
1: C4-C5-C6-O7 158°; C5-C6-O7-H22 158°; C5-C6-C10-C11 162°; C6-C10-C11-C12 70°; C10-C11-C12-O13 -19°; hydrogen bond O7-H···O13 1.78 Å, 0.00
2: C4-C5-C6-O7 167°; C5-C6-O7-H22 150°; C5-C6-C10-C11 -66°; C6-C10-C11-C12 -84°; C10-C11-C12-O13 6°; hydrogen bond O7-H···O13 1.97 Å, 0.31
3: C4-C5-C6-O7 -37°; C5-C6-O7-H22 -54°; C5-C6-C10-C11 -179°; C6-C10-C11-C12 -178°; C10-C11-C12-O13 5°, 1.23
4: C4-C5-C6-O7 -48°; C5-C6-O7-H22 -52°; C5-C6-C10-C11 61°; C6-C10-C11-C12 -180°; C10-C11-C12-O13 3°, 1.38